Conformers (computed, gas phase, atoms numbered as in the SMILES, hydrogens last, ±0.4 kJ/mol)

C1CC[C@H]2CCOC[C@@H]2CC1:

conformer	shape	energy above the lowest (kJ/mol)
1	C3 on C4 equatorial; C10 on C9 equatorial	0.00
2	C3 on C4 equatorial; C10 on C9 equatorial	0.05
3	differs in other angles	18.17
4	differs in other angles	20.47

C1CC[C@@H]2CCOCC[C@@H]2C1:

conformer	shape	energy above the lowest (kJ/mol)
1	C5 on C4 axial; C9 on C10 equatorial	0.00
2	C5 on C4 axial; C9 on C10 equatorial	9.75
3	differs in other angles	13.29
4	differs in other angles	18.87
5	differs in other angles	19.87